Bond dissociation enthalpies, computed (gas phase, 298.15 K, ±0.5 kcal/mol)

**SC(=CCl)C1CC1**

{"bond": "C-S", "radicals_formed": "[SH] + ClC=[C]C1CC1", "bond_dissociation_enthalpy_kcal_per_mol": 84.0}
{"bond": "C-Cl", "radicals_formed": "[CH]=C(S)C1CC1 + [Cl]", "bond_dissociation_enthalpy_kcal_per_mol": 96.0}
{"bond": "C-C", "radicals_formed": "S[C]=CCl + [CH]1CC1", "bond_dissociation_enthalpy_kcal_per_mol": 106.5}
{"bond": "S-H", "radicals_formed": "[S]C(=CCl)C1CC1 + [H]", "bond_dissociation_enthalpy_kcal_per_mol": 77.7}
{"bond": "C-H", "radicals_formed": "SC(=[C]Cl)C1CC1 + [H]", "bond_dissociation_enthalpy_kcal_per_mol": 109.9}
{"bond": "C-H", "radicals_formed": "SC(=CCl)[C]1CC1 + [H]", "bond_dissociation_enthalpy_kcal_per_mol": 96.5}
{"bond": "C-H", "radicals_formed": "SC(=CCl)C1[CH]C1 + [H]", "bond_dissociation_enthalpy_kcal_per_mol": 108.7}

**[SiH3]C(=CCl)C1CC1**

{"bond": "C-Si", "radicals_formed": "[SiH3] + ClC=[C]C1CC1", "bond_dissociation_enthalpy_kcal_per_mol": 94.0}
{"bond": "C-Cl", "radicals_formed": "[CH]=C([SiH3])C1CC1 + [Cl]", "bond_dissociation_enthalpy_kcal_per_mol": 94.2}
{"bond": "C-C", "radicals_formed": "[SiH3][C]=CCl + [CH]1CC1", "bond_dissociation_enthalpy_kcal_per_mol": 104.4}
{"bond": "Si-H", "radicals_formed": "[SiH2]C(=CCl)C1CC1 + [H]", "bond_dissociation_enthalpy_kcal_per_mol": 90.5}
{"bond": "C-H", "radicals_formed": "[SiH3]C(=[C]Cl)C1CC1 + [H]", "bond_dissociation_enthalpy_kcal_per_mol": 108.1}
{"bond": "C-H", "radicals_formed": "[SiH3]C(=CCl)[C]1CC1 + [H]", "bond_dissociation_enthalpy_kcal_per_mol": 94.9}
{"bond": "C-H", "radicals_formed": "[SiH3]C(=CCl)C1[CH]C1 + [H]", "bond_dissociation_enthalpy_kcal_per_mol": 108.5}

**C=CCC(=O)C1CC1**

{"bond": "C-C", "radicals_formed": "[CH]=C + [CH2]C(=O)C1CC1", "bond_dissociation_enthalpy_kcal_per_mol": 94.3}
{"bond": "C-C", "radicals_formed": "[CH2]C=C + O=[C]C1CC1", "bond_dissociation_enthalpy_kcal_per_mol": 69.5}
{"bond": "C-C", "radicals_formed": "C=CC[C]=O + [CH]1CC1", "bond_dissociation_enthalpy_kcal_per_mol": 95.6}
{"bond": "C-H", "radicals_formed": "[CH]=CCC(=O)C1CC1 + [H]", "bond_dissociation_enthalpy_kcal_per_mol": 111.0}
{"bond": "C-H", "radicals_formed": "C=[C]CC(=O)C1CC1 + [H]", "bond_dissociation_enthalpy_kcal_per_mol": 108.0}
{"bond": "C-H", "radicals_formed": "C=C[CH]C(=O)C1CC1 + [H]", "bond_dissociation_enthalpy_kcal_per_mol": 80.5}
{"bond": "C-H", "radicals_formed": "C=CCC(=O)[C]1CC1 + [H]", "bond_dissociation_enthalpy_kcal_per_mol": 105.6}
{"bond": "C-H", "radicals_formed": "C=CCC(=O)C1[CH]C1 + [H]", "bond_dissociation_enthalpy_kcal_per_mol": 109.6}

**CC#CC(=O)C1CC1**

{"bond": "C-C", "radicals_formed": "[CH3] + [C]#CC(=O)C1CC1", "bond_dissociation_enthalpy_kcal_per_mol": 125.9}
{"bond": "C-C", "radicals_formed": "[C]#CC + O=[C]C1CC1", "bond_dissociation_enthalpy_kcal_per_mol": 116.4}
{"bond": "C-C", "radicals_formed": "CC#C[C]=O + [CH]1CC1", "bond_dissociation_enthalpy_kcal_per_mol": 94.5}
{"bond": "C-H", "radicals_formed": "[CH2]C#CC(=O)C1CC1 + [H]", "bond_dissociation_enthalpy_kcal_per_mol": 90.2}
{"bond": "C-H", "radicals_formed": "CC#CC(=O)[C]1CC1 + [H]", "bond_dissociation_enthalpy_kcal_per_mol": 105.5}
{"bond": "C-H", "radicals_formed": "CC#CC(=O)C1[CH]C1 + [H]", "bond_dissociation_enthalpy_kcal_per_mol": 109.5}

**CC(=O)NC(=O)C1CC1**

{"bond": "C-C", "radicals_formed": "[CH3] + O=[C]NC(=O)C1CC1", "bond_dissociation_enthalpy_kcal_per_mol": 89.5}
{"bond": "C-N", "radicals_formed": "C[C]=O + [NH]C(=O)C1CC1", "bond_dissociation_enthalpy_kcal_per_mol": 100.2}
{"bond": "C-N", "radicals_formed": "CC([NH])=O + O=[C]C1CC1", "bond_dissociation_enthalpy_kcal_per_mol": 100.8}
{"bond": "C-C", "radicals_formed": "CC(=O)N[C]=O + [CH]1CC1", "bond_dissociation_enthalpy_kcal_per_mol": 99.2}
{"bond": "C-H", "radicals_formed": "[CH2]C(=O)NC(=O)C1CC1 + [H]", "bond_dissociation_enthalpy_kcal_per_mol": 97.8}
{"bond": "N-H", "radicals_formed": "CC(=O)[N]C(=O)C1CC1 + [H]", "bond_dissociation_enthalpy_kcal_per_mol": 112.9}
{"bond": "C-H", "radicals_formed": "CC(=O)NC(=O)[C]1CC1 + [H]", "bond_dissociation_enthalpy_kcal_per_mol": 107.3}
{"bond": "C-H", "radicals_formed": "CC(=O)NC(=O)C1[CH]C1 + [H]", "bond_dissociation_enthalpy_kcal_per_mol": 109.7}

**CC(=O)OC(=O)C1CC1**

{"bond": "C-C", "radicals_formed": "[CH3] + O=[C]OC(=O)C1CC1", "bond_dissociation_enthalpy_kcal_per_mol": 90.4}
{"bond": "C-O", "radicals_formed": "C[C]=O + [O]C(=O)C1CC1", "bond_dissociation_enthalpy_kcal_per_mol": 89.8}
{"bond": "C-O", "radicals_formed": "CC([O])=O + O=[C]C1CC1", "bond_dissociation_enthalpy_kcal_per_mol": 89.6}
{"bond": "C-C", "radicals_formed": "CC(=O)O[C]=O + [CH]1CC1", "bond_dissociation_enthalpy_kcal_per_mol": 101.1}
{"bond": "C-H", "radicals_formed": "[CH2]C(=O)OC(=O)C1CC1 + [H]", "bond_dissociation_enthalpy_kcal_per_mol": 97.7}
{"bond": "C-H", "radicals_formed": "CC(=O)OC(=O)[C]1CC1 + [H]", "bond_dissociation_enthalpy_kcal_per_mol": 106.4}
{"bond": "C-H", "radicals_formed": "CC(=O)OC(=O)C1[CH]C1 + [H]", "bond_dissociation_enthalpy_kcal_per_mol": 109.9}

**CC(C)(C)C(=O)C1CC1**

{"bond": "C-C", "radicals_formed": "[CH3] + C[C](C)C(=O)C1CC1", "bond_dissociation_enthalpy_kcal_per_mol": 78.5}
{"bond": "C-C", "radicals_formed": "C[C](C)C + O=[C]C1CC1", "bond_dissociation_enthalpy_kcal_per_mol": 80.9}
{"bond": "C-C", "radicals_formed": "CC(C)(C)[C]=O + [CH]1CC1", "bond_dissociation_enthalpy_kcal_per_mol": 94.3}
{"bond": "C-H", "radicals_formed": "[CH2]C(C)(C)C(=O)C1CC1 + [H]", "bond_dissociation_enthalpy_kcal_per_mol": 101.3}
{"bond": "C-H", "radicals_formed": "CC(C)(C)C(=O)[C]1CC1 + [H]", "bond_dissociation_enthalpy_kcal_per_mol": 105.4}
{"bond": "C-H", "radicals_formed": "CC(C)(C)C(=O)C1[CH]C1 + [H]", "bond_dissociation_enthalpy_kcal_per_mol": 109.3}

**CC(C)C(=O)C1CC1**

{"bond": "C-C", "radicals_formed": "[CH3] + C[CH]C(=O)C1CC1", "bond_dissociation_enthalpy_kcal_per_mol": 80.0}
{"bond": "C-C", "radicals_formed": "C[CH]C + O=[C]C1CC1", "bond_dissociation_enthalpy_kcal_per_mol": 82.7}
{"bond": "C-C", "radicals_formed": "CC(C)[C]=O + [CH]1CC1", "bond_dissociation_enthalpy_kcal_per_mol": 95.3}
{"bond": "C-H", "radicals_formed": "[CH2]C(C)C(=O)C1CC1 + [H]", "bond_dissociation_enthalpy_kcal_per_mol": 101.3}
{"bond": "C-H", "radicals_formed": "C[C](C)C(=O)C1CC1 + [H]", "bond_dissociation_enthalpy_kcal_per_mol": 88.9}
{"bond": "C-H", "radicals_formed": "CC(C)C(=O)[C]1CC1 + [H]", "bond_dissociation_enthalpy_kcal_per_mol": 105.7}
{"bond": "C-H", "radicals_formed": "CC(C)C(=O)C1[CH]C1 + [H]", "bond_dissociation_enthalpy_kcal_per_mol": 109.3}